**Computed reaction enthalpies from bond strengths (gas phase, 298.15 K, bond dissociation enthalpies in kcal/mol, ±0.5 kcal/mol)**

CP(C)CC(CN)CO + Cl -> CP(CCl)CC(CN)CO + [H][H]
Broken: C-H in CP(C)CC(CN)CO 98.0, Cl-H in Cl 103.0
Formed: C-Cl in CP(CCl)CC(CN)CO 78.8, H-H in [H][H] 104.1
ΔH = 201.0 - 182.9 = 18.1 kcal/mol

CSC(C)CO + CCl -> C + CSC(C)C(O)Cl
Broken: H-C in CSC(C)CO 93.2, C-Cl in CCl 83.6
Formed: H-C in C 104.7, C-Cl in CSC(C)C(O)Cl 81.9
ΔH = 176.8 - 186.6 = -9.8 kcal/mol

CSC(CO)CC(F)(F)F + N -> CSC(CN)CC(F)(F)F + O
Broken: C-O in CSC(CO)CC(F)(F)F 94.1, N-H in N 107.2
Formed: C-N in CSC(CN)CC(F)(F)F 85.5, O-H in O 118.6
ΔH = 201.3 - 204.1 = -2.8 kcal/mol